# Enthalpies of isomers, computed (isolated molecules, 298.15 K)

## C19H24N2O (±1.3 kJ/mol)

isomer: enthalpy above the lowest of these (kJ/mol)
c1cc(O[C@@H]2CC[C@H]3CCCCC[C@@H]3C2)c2nccnc2c1: 2.6
c1cc(O[C@@H]2CC[C@@H]3CCCCC[C@H]3C2)c2nccnc2c1: 0.0
c1cc(O[C@@H]2CC[C@H]3CCCCC[C@H]3C2)c2nccnc2c1: 3.7
c1cc(O[C@@H]2CC[C@@H]3CCCCC[C@@H]3C2)c2nccnc2c1: 18.5

## C8H11FO2 (±0.9 kJ/mol)

C=C(F)CO/C=C/CC(C)=O: 0.0
C=C(F)CO/C=C\CC(C)=O: 0.6

## C12H14N6O3S (±1.3 kJ/mol)

CC(=O)Nc1ccc(/C(=N\O)NO)cc1CCc1nnns1: 0.0
CC(=O)Nc1ccc(/C(=N/O)NO)cc1CCc1nnns1: 1.9

## C10H8F2N2O (±3 kJ/mol)

Nc1ccc(-c2cc(C(F)F)no2)cc1: 14.8
FC(F)c1cc(Oc2ccccc2)[nH]n1: 0.0
N#Cc1ccc(C[C@@H](N=O)C(F)F)cc1: 143.0
C#C[C@@H]1CCc2nc(O)c(C(F)F)nc21: 68.2
Nc1ccc(-c2cc(C(F)F)on2)cc1: 28.5